Bond dissociation enthalpy by substituent, calculated (gas phase, 298.15 K, from a machine-learned potential, ±0.5 kcal/mol)

substituent: molecule, product, bond dissociation enthalpy (kcal/mol)
isopropenyl: C#CCC(F)CC(=C)C, C#CC[CH]CC(=C)C + [F], 115.2
isopropyl: C#CCC(F)CC(C)C, C#CC[CH]CC(C)C + [F], 115.6
2-thienyl: C#CCC(F)Cc1cccs1, C#CC[CH]Cc1cccs1 + [F], 115.6
H: C#CCC(C)F, C#CC[CH]C + [F], 115.6
4-methylphenyl: C#CCC(F)Cc1ccc(C)cc1, C#CC[CH]Cc1ccc(C)cc1 + [F], 115.7
cyclobutyl: C#CCC(F)CC1CCC1, C#CC[CH]CC1CCC1 + [F], 116.1
amino: C#CCC(F)CN, C#CC[CH]CN + [F], 116.2

phenyl: CS(=O)(=O)COCc1ccccc1, CS(=O)(=O)C[O] + [CH2]c1ccccc1, 76.6
methylthio: CSCOCS(C)(=O)=O, [CH2]SC + CS(=O)(=O)C[O], 82.3
methoxycarbonyl: COC(=O)COCS(C)(=O)=O, [CH2]C(=O)OC + CS(=O)(=O)C[O], 82.9
nitro: CS(=O)(=O)COC[N+](=O)[O-], CS(=O)(=O)C[O] + [CH2][N+](=O)[O-], 85.7
amino: CS(=O)(=O)COCN, CS(=O)(=O)C[O] + [CH2]N, 86.9
methyl: CCOCS(C)(=O)=O, [CH2]C + CS(=O)(=O)C[O], 88.8
ethyl: CCCOCS(C)(=O)=O, [CH2]CC + CS(=O)(=O)C[O], 89.0
aminomethyl: CS(=O)(=O)COCCN, CS(=O)(=O)C[O] + [CH2]CN, 90.2
tert-butyl: CC(C)(C)COCS(C)(=O)=O, [CH2]C(C)(C)C + CS(=O)(=O)C[O], 90.3
hydroxymethyl: CS(=O)(=O)COCCO, CS(=O)(=O)C[O] + [CH2]CO, 90.9
acetoxy: CC(=O)OCOCS(C)(=O)=O, [CH2]OC(C)=O + CS(=O)(=O)C[O], 91.8
hydroxy: CS(=O)(=O)COCO, CS(=O)(=O)C[O] + [CH2]O, 94.0